Bond lengths and angles of COCc1ccc(-c2ccncc2)o1 (calculated, gas phase, atoms numbered as in the SMILES, hydrogens last)

bond     length (Å)
C1-O2    1.412
O2-C3    1.412
C3-C4    1.487
C4:C5    1.359
C5:C6    1.427
C6:C7    1.364
C7-C8    1.453
C8:C9    1.396
C9:C10   1.386
C10:N11  1.337
N11:C12  1.335
C12:C13  1.389
C7:O14   1.362
O14:C4   1.361
C13:C8   1.394
C1-H15   1.085
C1-H16   1.095
C1-H17   1.092
C3-H18   1.088
C3-H19   1.096
C5-H20   1.076
C6-H21   1.075
C9-H22   1.081
C10-H23  1.082
C12-H24  1.082
C13-H25  1.080

angle      value (degrees)
C1-O2-C3   112.6
O2-C3-C4   113.7
C3-C4-C5   133.2
C3-C4-O14  116.9
C5-C4-O14  110.0
C4-C5-C6   106.5
C5-C6-C7   106.3
C6-C7-C8   133.2
C6-C7-O14  109.9
C8-C7-O14  117.0
C7-C8-C9   121.1
C7-C8-C13  121.4
C9-C8-C13  117.5
C8-C9-C10  119.0